## Reaction enthalpies from bond strengths, computed (gas phase, 298.15 K, bond dissociation enthalpies in kJ/mol, from a machine-learned potential, ±2 kJ/mol)

COC(=O)C(O)C(=O)OC[N+](=O)[O-] + ammonia (N) -> COC(=O)C(O)C(N)=O + O=[N+]([O-])CO
Broken: C-O in COC(=O)C(O)C(=O)OC[N+](=O)[O-] 413.4, N-H in ammonia (N) 448.6
Formed: C-N in COC(=O)C(O)C(N)=O 430.0, O-H in O=[N+]([O-])CO 453.5
ΔH = 862.0 - 883.5 = -21.5 kJ/mol

O=C(O)C1CCCC(S)C1 + water (O) -> O=C(O)O + mercaptocyclohexane (SC1CCCCC1)
Broken: C-C in O=C(O)C1CCCC(S)C1 382.8, O-H in water (O) 496.4
Formed: C-O in O=C(O)O 465.2, C-H in mercaptocyclohexane (SC1CCCCC1) 414.1
ΔH = 879.2 - 879.3 = -0.1 kJ/mol